## Calculated torsional energies (gas phase, the rest relaxed at each angle, atoms numbered as in the SMILES, hydrogens last, ±0.1 kcal/mol)

### O=[N+]([O-])c1ccc(-c2cncs2)cc1

C6-C7-C8-C9 angle (degrees),energy (kcal/mol)
0,0.2
60,1.2
120,1.1
180,0.2
240,1.1
300,1.2

### CC#Cc1nccc([N+](=O)[O-])n1

C7-C8-N9-O10 angle (degrees),energy (kcal/mol)
0,0.0
60,1.5
120,1.5
180,0.0
240,1.5
300,1.5